## Conformers (calculated, isolated molecules, atoms numbered as in the SMILES, hydrogens last, ±0.004 eV)

### CC(=O)NC[C@H](C(=O)O)N(C)C

conformer	shape	ΔE (eV)
1	C1-C2-N4-C5 172°; C2-N4-C5-C6 -79°; N4-C5-C6-C7 -72°; C5-C6-C7-O8 24°; C6-C7-O9-H20 7°; hydrogen bond O9-H···N10 1.94 Å	0.000
2	C1-C2-N4-C5 177°; C2-N4-C5-C6 119°; N4-C5-C6-C7 45°; C5-C6-C7-O8 25°; C6-C7-O9-H20 6°; hydrogen bond O9-H···N10 1.91 Å	0.007
3	C1-C2-N4-C5 172°; C2-N4-C5-C6 -79°; N4-C5-C6-C7 -71°; C5-C6-C7-O8 25°; C6-C7-O9-H20 6°; hydrogen bond O9-H···N10 1.94 Å	0.010
4	C1-C2-N4-C5 175°; C2-N4-C5-C6 164°; N4-C5-C6-C7 175°; C5-C6-C7-O8 -43°; C6-C7-O9-H20 178°	0.158
5	C1-C2-N4-C5 175°; C2-N4-C5-C6 -80°; N4-C5-C6-C7 -65°; C5-C6-C7-O8 -3°; C6-C7-O9-H20 -179°	0.164

### CC(=O)NC[C@H](C(=O)O)c1ccc(F)cc1

conformer	shape	ΔE (eV)
1	C1-C2-N4-C5 175°; C2-N4-C5-C6 -76°; N4-C5-C6-C7 -60°; C5-C6-C7-O8 -19°; C6-C7-O9-H24 177°	0.000
2	C1-C2-N4-C5 175°; C2-N4-C5-C6 -76°; N4-C5-C6-C7 -60°; C5-C6-C7-O8 -19°; C6-C7-O9-H24 177°	0.011
3	C1-C2-N4-C5 -172°; C2-N4-C5-C6 101°; N4-C5-C6-C7 68°; C5-C6-C7-O8 -22°; C6-C7-O9-H24 178°	0.045
4	C1-C2-N4-C5 -177°; C2-N4-C5-C6 69°; N4-C5-C6-C7 176°; C5-C6-C7-O8 -32°; C6-C7-O9-H24 177°	0.049

### CC(=O)NC[C@H](C(=O)O)c1ccccc1

conformer	shape	ΔE (eV)
1	C1-C2-N4-C5 176°; C2-N4-C5-C6 -79°; N4-C5-C6-C7 -60°; C5-C6-C7-O8 -17°; C6-C7-O9-H23 178°	0.000
2	C1-C2-N4-C5 -176°; C2-N4-C5-C6 72°; N4-C5-C6-C7 176°; C5-C6-C7-O8 -28°; C6-C7-O9-H23 178°	0.053
3	C1-C2-N4-C5 -175°; C2-N4-C5-C6 69°; N4-C5-C6-C7 175°; C5-C6-C7-O8 -28°; C6-C7-O9-H23 177°	0.054
4	C1-C2-N4-C5 -174°; C2-N4-C5-C6 103°; N4-C5-C6-C7 67°; C5-C6-C7-O8 -24°; C6-C7-O9-H23 178°	0.060
5	C1-C2-N4-C5 -173°; C2-N4-C5-C6 74°; N4-C5-C6-C7 -177°; C5-C6-C7-O8 140°; C6-C7-O9-H23 -178°	0.124

### CC(=O)NC[C@H](OC(C)=O)C(=O)O

conformer	shape	ΔE (eV)
1	C1-C2-N4-C5 -179°; C2-N4-C5-C6 -91°; N4-C5-C6-O7 61°; C5-C6-O7-C8 75°; C6-O7-C8-C9 -170°	0.000
2	C1-C2-N4-C5 -177°; C2-N4-C5-C6 79°; N4-C5-C6-O7 -174°; C5-C6-O7-C8 155°; C6-O7-C8-C9 -169°; hydrogen bond O13-H···O10 1.79 Å	0.010
3	C1-C2-N4-C5 176°; C2-N4-C5-C6 142°; N4-C5-C6-O7 60°; C5-C6-O7-C8 169°; C6-O7-C8-C9 177°	0.106
4	C1-C2-N4-C5 -180°; C2-N4-C5-C6 -69°; N4-C5-C6-O7 -52°; C5-C6-O7-C8 -72°; C6-O7-C8-C9 -178°	0.113

### CC(=O)O[C@H](C)C(=O)O

conformer	shape	ΔE (eV)
1	C1-C2-O4-C5 -175°; C2-O4-C5-C6 -173°; O4-C5-C7-O8 18°; C5-C7-O9-H17 -178°	0.000
2	C1-C2-O4-C5 -179°; C2-O4-C5-C6 -173°; O4-C5-C7-O8 -162°; C5-C7-O9-H17 179°	0.030
3	C1-C2-O4-C5 180°; C2-O4-C5-C6 -87°; O4-C5-C7-O8 -1°; C5-C7-O9-H17 179°	0.086
4	C1-C2-O4-C5 -179°; C2-O4-C5-C6 74°; O4-C5-C7-O8 151°; C5-C7-O9-H17 -179°	0.086
5	C1-C2-O4-C5 -179°; C2-O4-C5-C6 -84°; O4-C5-C7-O8 179°; C5-C7-O9-H17 1°	0.110